**Conformers of NC(=O)C/C=C\O (computed, gas phase, atoms numbered as in the SMILES, hydrogens last, machine-learned potential, ±0.004 eV)**

conformer  shape                                                                                                   energy above the lowest (eV)
1          H8-N1-C2-O3 178°; N1-C2-C4-C5 112°; C2-C4-C5-C6 62°; C5-C6-O7-H14 -21°; hydrogen bond O7-H···O3 1.77 Å  0.000
2          H8-N1-C2-O3 -10°; N1-C2-C4-C5 -74°; C2-C4-C5-C6 87°; C5-C6-O7-H14 172°                                  0.169
3          H8-N1-C2-O3 -177°; N1-C2-C4-C5 -8°; C2-C4-C5-C6 87°; C5-C6-O7-H14 -2°                                   0.180
4          H8-N1-C2-O3 -172°; N1-C2-C4-C5 -136°; C2-C4-C5-C6 134°; C5-C6-O7-H14 -178°                              0.238

14
NC(=O)C/C=C\O conformer 1, 0.000 eV
N -1.054 1.214 -1.639
C -0.512 0.132 -1.044
O -1.061 -0.963 -1.078
C 0.805 0.330 -0.328
C 0.669 0.170 1.167
C 0.287 -0.960 1.774
O -0.108 -2.102 1.180
H -0.623 2.115 -1.584
H -1.953 1.121 -2.075
H 1.229 1.304 -0.561
H 1.482 -0.430 -0.727
H 0.941 1.004 1.796
H 0.290 -1.034 2.852
H -0.392 -1.901 0.267

14
NC(=O)C/C=C\O conformer 2, 0.169 eV
N -0.997 1.410 -0.693
C -1.555 0.201 -0.413
O -2.567 -0.201 -0.951
C -0.808 -0.600 0.645
C 0.468 -1.176 0.103
C 1.626 -0.521 0.101
O 1.710 0.763 0.586
H -1.362 1.912 -1.482
H -0.074 1.626 -0.359
H -0.586 0.054 1.489
H -1.476 -1.389 0.975
H 0.454 -2.163 -0.335
H 2.539 -0.943 -0.294
H 2.629 1.026 0.629

14
NC(=O)C/C=C\O conformer 3, 0.180 eV
N 0.003 -1.782 -0.369
C -1.053 -1.143 0.186
O -2.163 -1.633 0.257
C -0.786 0.272 0.697
C 0.635 0.747 0.700
C 1.240 1.321 -0.344
O 0.693 1.551 -1.565
H 0.914 -1.362 -0.373
H -0.128 -2.719 -0.703
H -1.427 0.926 0.100
H -1.204 0.306 1.701
H 1.221 0.633 1.600
H 2.260 1.671 -0.301
H -0.206 1.212 -1.586

14
NC(=O)C/C=C\O conformer 4, 0.238 eV
N 0.805 -2.255 -0.688
C 1.119 -0.933 -0.726
O 1.816 -0.456 -1.599
C 0.578 -0.103 0.424
C 0.010 1.188 -0.071
C -1.163 1.676 0.321
O -1.946 1.025 1.240
H 0.136 -2.614 -0.036
H 1.111 -2.834 -1.448
H 1.429 0.087 1.083
H -0.166 -0.651 1.000
H 0.581 1.745 -0.798
H -1.552 2.610 -0.062
H -2.757 1.517 1.361